Relaxed molecules, computed positions (Å). Atoms in the order of the SMILES, hydrogens last

## CC[C@H]1NC(=O)[C@@H]1CCO

23
CC[C@H]1NC(=O)[C@@H]1CCO
C -1.903 0.963 1.885
C -1.094 1.798 0.902
C -0.681 0.981 -0.302
N 0.234 1.649 -1.236
C 1.221 0.721 -1.139
O 2.289 0.597 -1.695
C 0.436 -0.079 -0.089
C 0.131 -1.533 -0.402
C 1.374 -2.415 -0.413
O 2.174 -2.243 -1.560
H -1.319 0.118 2.251
H -2.209 1.554 2.745
H -2.802 0.567 1.414
H -0.196 2.193 1.380
H -1.682 2.656 0.570
H -1.554 0.561 -0.806
H 0.129 2.438 -1.852
H 0.900 0.015 0.896
H -0.565 -1.910 0.351
H -0.361 -1.612 -1.374
H 1.953 -2.240 0.502
H 1.073 -3.461 -0.412
H 2.449 -1.317 -1.617

## CO[C@@H]1C=C[C@H](OC)C=C1

22
CO[C@@H]1C=C[C@H](OC)C=C1
C -1.476 1.921 -0.233
O -0.255 2.386 -0.775
C 0.789 1.414 -0.751
C 0.455 0.226 -1.603
C 0.581 -1.034 -1.190
C 1.074 -1.414 0.174
O 0.227 -2.385 0.786
C -1.088 -1.921 1.026
C 1.283 -0.225 1.066
C 1.156 1.035 0.653
H -2.180 2.743 -0.312
H -1.369 1.637 0.817
H -1.862 1.062 -0.786
H 1.631 1.945 -1.203
H 0.102 0.447 -2.603
H 0.334 -1.858 -1.849
H 2.024 -1.946 0.070
H -1.622 -2.743 1.494
H -1.096 -1.059 1.696
H -1.593 -1.644 0.097
H 1.557 -0.446 2.090
H 1.325 1.859 1.336